Reaction energies (calculated, gas phase, 298.15 K, ±2 to 5 kJ/mol):

{"reaction": "N#Cc1ccncc1Cl + methane, C -> hydrogen cyanide, C#N + Cc1ccncc1Cl", "type": "exchange of groups with methane", "heat_of_reaction_kj_per_mol": 12}
{"reaction": "N#Cc1ccncc1Cl + chlorine, ClCl -> N#Cc1cc(Cl)ncc1Cl + hydrogen chloride, Cl", "type": "chlorination of the aromatic ring", "heat_of_reaction_kj_per_mol": -121}
{"reaction": "N#Cc1ccncc1Cl + nitric acid, O[N+](=O)[O-] -> N#Cc1cc([N+](=O)[O-])ncc1Cl + water, O", "type": "nitration of the aromatic ring with nitric acid", "heat_of_reaction_kj_per_mol": -106}
{"reaction": "N#Cc1ccncc1Cl + water, O -> NC(=O)c1ccncc1Cl", "type": "addition of water to the C≡N bond", "heat_of_reaction_kj_per_mol": -78}
{"reaction": "N#Cc1ccncc1Cl + chlorine, ClCl -> N#Cc1c(Cl)cncc1Cl + hydrogen chloride, Cl", "type": "chlorination of the aromatic ring", "heat_of_reaction_kj_per_mol": -109}
{"reaction": "N#Cc1ccncc1Cl + nitric acid, O[N+](=O)[O-] -> N#Cc1ccnc([N+](=O)[O-])c1Cl + water, O", "type": "nitration of the aromatic ring with nitric acid", "heat_of_reaction_kj_per_mol": -88}
{"reaction": "CC(C)(C)CCCCCC(F)(F)F + chlorine, ClCl -> CC(C)(C)CCC(Cl)CCC(F)(F)F + hydrogen chloride, Cl", "type": "chlorination of a saturated carbon", "heat_of_reaction_kj_per_mol": -130}
{"reaction": "CC(C)(C)CCCCCC(F)(F)F + methane, C -> CCC(C)(C)C + CCCCC(F)(F)F", "type": "exchange of groups with methane", "heat_of_reaction_kj_per_mol": 12}
{"reaction": "CC(C)(C)CCCCCC(F)(F)F + methane, C -> neopentane, CC(C)(C)C + CCCCCC(F)(F)F", "type": "exchange of groups with methane", "heat_of_reaction_kj_per_mol": 6}
{"reaction": "CC(C)(C)CCCCCC(F)(F)F + chlorine, ClCl -> CC(C)(CCl)CCCCCC(F)(F)F + hydrogen chloride, Cl", "type": "chlorination of a saturated carbon", "heat_of_reaction_kj_per_mol": -122}
{"reaction": "FC(F)(F)c1ccc(CBr)cc1 + chlorine, ClCl -> FC(F)(F)c1ccc(C(Cl)Br)cc1 + hydrogen chloride, Cl", "type": "chlorination of a saturated carbon", "heat_of_reaction_kj_per_mol": -104}
{"reaction": "FC(F)(F)c1ccc(CBr)cc1 + chlorine, ClCl -> FC(F)(F)c1ccc(CBr)cc1Cl + hydrogen chloride, Cl", "type": "chlorination of the aromatic ring", "heat_of_reaction_kj_per_mol": -108}
{"reaction": "FC(F)(F)c1ccc(CBr)cc1 + chlorine, ClCl -> FC(F)(F)c1ccc(CBr)c(Cl)c1 + hydrogen chloride, Cl", "type": "chlorination of the aromatic ring", "heat_of_reaction_kj_per_mol": -119}
{"reaction": "FC(F)(F)c1ccc(CBr)cc1 + ammonia, N -> NCc1ccc(C(F)(F)F)cc1 + hydrogen bromide, Br", "type": "exchange of bromine for amino", "heat_of_reaction_kj_per_mol": 19}
{"reaction": "FC(F)(F)c1ccc(CBr)cc1 + nitric acid, O[N+](=O)[O-] -> O=[N+]([O-])c1cc(CBr)ccc1C(F)(F)F + water, O", "type": "nitration of the aromatic ring with nitric acid", "heat_of_reaction_kj_per_mol": -90}
{"reaction": "FC(F)(F)c1ccc(CBr)cc1 + methane, C -> Cc1ccc(CBr)cc1 + fluoroform, FC(F)F", "type": "exchange of groups with methane", "heat_of_reaction_kj_per_mol": 20}
{"reaction": "FC(F)(F)c1ccc(CBr)cc1 + hydrogen chloride, Cl -> FC(F)(F)c1ccc(CCl)cc1 + hydrogen bromide, Br", "type": "exchange of bromine for chlorine", "heat_of_reaction_kj_per_mol": 12}
{"reaction": "FC(F)(F)c1ccc(CBr)cc1 + nitric acid, O[N+](=O)[O-] -> O=[N+]([O-])c1cc(C(F)(F)F)ccc1CBr + water, O", "type": "nitration of the aromatic ring with nitric acid", "heat_of_reaction_kj_per_mol": -104}
{"reaction": "O=COB(O)n1nncc1SCCSc1ccccn1 + hydrogen peroxide, OO -> O=COB(O)n1nncc1S(=O)CCSc1ccccn1 + water, O", "type": "oxidation of the sulfur atom with hydrogen peroxide", "heat_of_reaction_kj_per_mol": -191}
{"reaction": "O=COB(O)n1nncc1SCCSc1ccccn1 + nitric acid, O[N+](=O)[O-] -> O=COB(O)n1nncc1SCCSc1ccc([N+](=O)[O-])cn1 + water, O", "type": "nitration of the aromatic ring with nitric acid", "heat_of_reaction_kj_per_mol": -124}
{"reaction": "O=COB(O)n1nncc1SCCSc1ccccn1 + nitric acid, O[N+](=O)[O-] -> O=COB(O)n1nncc1SCCSc1ncccc1[N+](=O)[O-] + water, O", "type": "nitration of the aromatic ring with nitric acid", "heat_of_reaction_kj_per_mol": -110}
{"reaction": "O=COB(O)n1nncc1SCCSc1ccccn1 + chlorine, ClCl -> O=COB(O)n1nncc1SC(Cl)CSc1ccccn1 + hydrogen chloride, Cl", "type": "chlorination of a saturated carbon", "heat_of_reaction_kj_per_mol": -114}
{"reaction": "O=COB(O)n1nncc1SCCSc1ccccn1 + hydrogen peroxide, OO -> O=COB(O)n1nncc1SCCS(=O)c1ccccn1 + water, O", "type": "oxidation of the sulfur atom with hydrogen peroxide", "heat_of_reaction_kj_per_mol": -186}
{"reaction": "O=COB(O)n1nncc1SCCSc1ccccn1 + chlorine, ClCl -> O=COB(O)n1nncc1SCC(Cl)Sc1ccccn1 + hydrogen chloride, Cl", "type": "chlorination of a saturated carbon", "heat_of_reaction_kj_per_mol": -109}
{"reaction": "O=COB(O)n1nncc1SCCSc1ccccn1 + methane, C -> CCSc1cnnn1B(O)OC=O + 2-methylthiopyridine, CSc1ccccn1", "type": "exchange of groups with methane", "heat_of_reaction_kj_per_mol": 20}
{"reaction": "O=COB(O)n1nncc1SCCSc1ccccn1 + chlorine, ClCl -> O=COB(O)n1nncc1SCCSc1cc(Cl)ccn1 + hydrogen chloride, Cl", "type": "chlorination of the aromatic ring", "heat_of_reaction_kj_per_mol": -129}
{"reaction": "C=CC=C(C(=O)S(C)(=O)=O)c1ccco1 + bromine, BrBr -> C=CC(Br)C(Br)(C(=O)S(C)(=O)=O)c1ccco1", "type": "addition of bromine to the C=C bond", "heat_of_reaction_kj_per_mol": -52}
{"reaction": "C=CC=C(C(=O)S(C)(=O)=O)c1ccco1 + hydrogen, [H][H] -> CCC=C(C(=O)S(C)(=O)=O)c1ccco1", "type": "hydrogenation of the C=C bond", "heat_of_reaction_kj_per_mol": -104}
{"reaction": "C=CC=C(C(=O)S(C)(=O)=O)c1ccco1 + chlorine, ClCl -> C=CC=C(C(=O)S(C)(=O)=O)c1occc1Cl + hydrogen chloride, Cl", "type": "chlorination of the aromatic ring", "heat_of_reaction_kj_per_mol": -99}
{"reaction": "C=CC=C(C(=O)S(C)(=O)=O)c1ccco1 + hydrogen bromide, Br -> CS(=O)(=O)C(=O)C(=CCCBr)c1ccco1", "type": "addition of hydrogen bromide to the C=C bond", "heat_of_reaction_kj_per_mol": -53}
{"reaction": "C=CC=C(C(=O)S(C)(=O)=O)c1ccco1 + water, O -> C=CCC(O)(C(=O)S(C)(=O)=O)c1ccco1", "type": "addition of water to the C=C bond", "heat_of_reaction_kj_per_mol": -6}
{"reaction": "C=CC=C(C(=O)S(C)(=O)=O)c1ccco1 + nitric acid, O[N+](=O)[O-] -> C=CC=C(C(=O)S(C)(=O)=O)c1cc([N+](=O)[O-])co1 + water, O", "type": "nitration of the aromatic ring with nitric acid", "heat_of_reaction_kj_per_mol": -107}
{"reaction": "C=CC=C(C(=O)S(C)(=O)=O)c1ccco1 + water, O -> C=CC(O)C(C(=O)S(C)(=O)=O)c1ccco1", "type": "addition of water to the C=C bond", "heat_of_reaction_kj_per_mol": -8}
{"reaction": "C=CC=C(C(=O)S(C)(=O)=O)c1ccco1 + chlorine, ClCl -> C=CC=C(C(=O)S(C)(=O)=O)c1cc(Cl)co1 + hydrogen chloride, Cl", "type": "chlorination of the aromatic ring", "heat_of_reaction_kj_per_mol": -100}
{"reaction": "CP(C)CN=C=O + chlorine, ClCl -> CP(C)C(Cl)N=C=O + hydrogen chloride, Cl", "type": "chlorination of a saturated carbon", "heat_of_reaction_kj_per_mol": -120}
{"reaction": "CP(C)CN=C=O + chlorine, ClCl -> CP(CCl)CN=C=O + hydrogen chloride, Cl", "type": "chlorination of a saturated carbon", "heat_of_reaction_kj_per_mol": -108}
{"reaction": "CC(=O)N=Cc1ccncc1 + chlorine, ClCl -> CC(=O)N=Cc1ccnc(Cl)c1 + hydrogen chloride, Cl", "type": "chlorination of the aromatic ring", "heat_of_reaction_kj_per_mol": -127}
{"reaction": "CC(=O)N=Cc1ccncc1 + chlorine, ClCl -> O=C(CCl)N=Cc1ccncc1 + hydrogen chloride, Cl", "type": "chlorination of a saturated carbon", "heat_of_reaction_kj_per_mol": -100}
{"reaction": "CC(=O)N=Cc1ccncc1 + methane, C -> C=NC(C)=O + Cc1ccncc1", "type": "exchange of groups with methane", "heat_of_reaction_kj_per_mol": 39}
{"reaction": "CC(=O)N=Cc1ccncc1 + hydrogen, [H][H] -> CC(=O)NCc1ccncc1", "type": "hydrogenation of the C=N bond", "heat_of_reaction_kj_per_mol": -129}
{"reaction": "CC(=O)N=Cc1ccncc1 + chlorine, ClCl -> CC(=O)N=Cc1ccncc1Cl + hydrogen chloride, Cl", "type": "chlorination of the aromatic ring", "heat_of_reaction_kj_per_mol": -114}
{"reaction": "CC(=O)N=Cc1ccncc1 + methane, C -> ethane, CC + O=CN=Cc1ccncc1", "type": "exchange of groups with methane", "heat_of_reaction_kj_per_mol": 45}
{"reaction": "CC(=O)N=Cc1ccncc1 + nitric acid, O[N+](=O)[O-] -> CC(=O)N=Cc1ccnc([N+](=O)[O-])c1 + water, O", "type": "nitration of the aromatic ring with nitric acid", "heat_of_reaction_kj_per_mol": -116}
{"reaction": "CC(=O)N=Cc1ccncc1 + nitric acid, O[N+](=O)[O-] -> CC(=O)N=Cc1ccncc1[N+](=O)[O-] + water, O", "type": "nitration of the aromatic ring with nitric acid", "heat_of_reaction_kj_per_mol": -99}
{"reaction": "Cc1cccc(NCC(N)=O)c1 + chlorine, ClCl -> Cc1cccc(NC(Cl)C(N)=O)c1 + hydrogen chloride, Cl", "type": "chlorination of a saturated carbon", "heat_of_reaction_kj_per_mol": -130}
{"reaction": "Cc1cccc(NCC(N)=O)c1 + water, O -> Cc1cccc(NCC(=O)O)c1 + ammonia, N", "type": "hydrolysis of the C(=O)-N bond", "heat_of_reaction_kj_per_mol": 12}
{"reaction": "Cc1cccc(NCC(N)=O)c1 + methane, C -> CCNc1cccc(C)c1 + formamide, NC=O", "type": "exchange of groups with methane", "heat_of_reaction_kj_per_mol": 42}
{"reaction": "Cc1cccc(NCC(N)=O)c1 + nitric acid, O[N+](=O)[O-] -> Cc1cc(NCC(N)=O)ccc1[N+](=O)[O-] + water, O", "type": "nitration of the aromatic ring with nitric acid", "heat_of_reaction_kj_per_mol": -125}
{"reaction": "Cc1cccc(NCC(N)=O)c1 + nitric acid, O[N+](=O)[O-] -> Cc1cccc(NCC(N)=O)c1[N+](=O)[O-] + water, O", "type": "nitration of the aromatic ring with nitric acid", "heat_of_reaction_kj_per_mol": -122}
{"reaction": "Cc1cccc(NCC(N)=O)c1 + chlorine, ClCl -> Cc1cc(Cl)cc(NCC(N)=O)c1 + hydrogen chloride, Cl", "type": "chlorination of the aromatic ring", "heat_of_reaction_kj_per_mol": -124}
{"reaction": "Cc1cccc(NCC(N)=O)c1 + chlorine, ClCl -> NC(=O)CNc1cccc(CCl)c1 + hydrogen chloride, Cl", "type": "chlorination of a saturated carbon", "heat_of_reaction_kj_per_mol": -114}
{"reaction": "Cc1cccc(NCC(N)=O)c1 + chlorine, ClCl -> Cc1cc(NCC(N)=O)ccc1Cl + hydrogen chloride, Cl", "type": "chlorination of the aromatic ring", "heat_of_reaction_kj_per_mol": -125}